# Conformers (calculated, isolated molecules, atoms numbered as in the SMILES, hydrogens last, ±0.004 eV)

## CC(=O)/C=C\Cc1ccc(C(F)(F)F)cc1

conformer: shape | relative energy (eV)
- 1: C1-C2-C4-C5 -161°; C4-C5-C6-C7 -106°; C5-C6-C7-C8 -94°; C9-C10-C11-F12 -100° | 0.000
- 2: C1-C2-C4-C5 -162°; C4-C5-C6-C7 -105°; C5-C6-C7-C8 -95°; C9-C10-C11-F12 -27° | 0.000
- 3: C1-C2-C4-C5 161°; C4-C5-C6-C7 105°; C5-C6-C7-C8 -86°; C9-C10-C11-F12 131° | 0.002
- 4: C1-C2-C4-C5 -162°; C4-C5-C6-C7 -105°; C5-C6-C7-C8 91°; C9-C10-C11-F12 44° | 0.003

## NNc1cc(S(=O)(=O)c2c[nH]c([C@H](O)Oc3csnn3)n2)ns1

- 1: H24-N1-N2-C3 -146°; N1-N2-C3-C4 -166°; C4-C5-S6-O7 124°; C5-S6-C9-C10 -110°; N11-C12-C13-O14 -172°; hydrogen bond N11-H···N20 2.14 Å; hydrogen bond O14-H···N21 2.09 Å | 0.000
- 2: H24-N1-N2-C3 -38°; N1-N2-C3-C4 165°; C4-C5-S6-O7 -22°; C5-S6-C9-C10 111°; N11-C12-C13-O14 -23°; hydrogen bond O14-H···N20 2.04 Å | 0.021
- 3: H24-N1-N2-C3 38°; N1-N2-C3-C4 -163°; C4-C5-S6-O7 121°; C5-S6-C9-C10 -112°; N11-C12-C13-O14 20°; hydrogen bond O14-H···N20 2.10 Å | 0.053
- 4: H24-N1-N2-C3 -82°; N1-N2-C3-C4 -164°; C4-C5-S6-O7 7°; C5-S6-C9-C10 112°; N11-C12-C13-O14 18°; hydrogen bond O14-H···N20 2.10 Å | 0.061
- 5: H24-N1-N2-C3 -94°; N1-N2-C3-C4 -17°; C4-C5-S6-O7 -17°; C5-S6-C9-C10 -110°; N11-C12-C13-O14 -171°; hydrogen bond N11-H···N20 2.14 Å; hydrogen bond O14-H···N21 2.09 Å | 0.087

## CO/N=C/c1nc([C@H](/C=C/N)OC)ns1

- 1: C1-O2-N3-C4 180°; N3-C4-C5-N6 180°; N6-C7-C8-C9 56°; C7-C8-C9-C10 119°; C9-C10-N11-H23 -19° | 0.000
- 2: C1-O2-N3-C4 179°; N3-C4-C5-N6 179°; N6-C7-C8-C9 53°; C7-C8-C9-C10 124°; C9-C10-N11-H23 19° | 0.006
- 3: C1-O2-N3-C4 179°; N3-C4-C5-N6 180°; N6-C7-C8-C9 -112°; C7-C8-C9-C10 119°; C9-C10-N11-H23 -18° | 0.038
- 4: C1-O2-N3-C4 179°; N3-C4-C5-N6 179°; N6-C7-C8-C9 -116°; C7-C8-C9-C10 122°; C9-C10-N11-H23 18° | 0.046
- 5: C1-O2-N3-C4 180°; N3-C4-C5-N6 180°; N6-C7-C8-C9 68°; C7-C8-C9-C10 -119°; C9-C10-N11-H23 -20° | 0.047

## CO/N=C/c1nc([C@H](/C=C\N)OC)ns1

- 1: C1-O2-N3-C4 179°; N3-C4-C5-N6 178°; N6-C7-C8-C9 -79°; C7-C8-C9-C10 82°; C9-C10-N11-H23 -36°; hydrogen bond N11-H···N6 2.23 Å | 0.000
- 2: C1-O2-N3-C4 -180°; N3-C4-C5-N6 -180°; N6-C7-C8-C9 -77°; C7-C8-C9-C10 -74°; C9-C10-N11-H23 -19°; hydrogen bond N11-H···O12 2.24 Å | 0.005
- 3: C1-O2-N3-C4 -179°; N3-C4-C5-N6 -180°; N6-C7-C8-C9 77°; C7-C8-C9-C10 -84°; C9-C10-N11-H23 -152°; hydrogen bond N11-H···O12 2.18 Å | 0.009
- 4: C1-O2-N3-C4 179°; N3-C4-C5-N6 179°; N6-C7-C8-C9 73°; C7-C8-C9-C10 -80°; C9-C10-N11-H23 18° | 0.011
- 5: C1-O2-N3-C4 -179°; N3-C4-C5-N6 -179°; N6-C7-C8-C9 -166°; C7-C8-C9-C10 -180°; C9-C10-N11-H23 162°; hydrogen bond N11-H···O12 2.19 Å | 0.015

## CO/N=C\c1nc([C@H](/C=C/N)OC)ns1

- 1: C1-O2-N3-C4 -179°; N3-C4-C5-N6 -180°; N6-C7-C8-C9 54°; C7-C8-C9-C10 122°; C9-C10-N11-H23 -18° | 0.000
- 2: C1-O2-N3-C4 180°; N3-C4-C5-N6 180°; N6-C7-C8-C9 -118°; C7-C8-C9-C10 120°; C9-C10-N11-H23 -19° | 0.021
- 3: C1-O2-N3-C4 180°; N3-C4-C5-N6 180°; N6-C7-C8-C9 69°; C7-C8-C9-C10 -120°; C9-C10-N11-H23 -151° | 0.036
- 4: C1-O2-N3-C4 179°; N3-C4-C5-N6 -180°; N6-C7-C8-C9 72°; C7-C8-C9-C10 -112°; C9-C10-N11-H23 18° | 0.037
- 5: C1-O2-N3-C4 -179°; N3-C4-C5-N6 -180°; N6-C7-C8-C9 73°; C7-C8-C9-C10 3°; C9-C10-N11-H23 149° | 0.043

## CO/N=C\c1nc([C@H](/C=C\N)OC)ns1

- 1: C1-O2-N3-C4 179°; N3-C4-C5-N6 -180°; N6-C7-C8-C9 83°; C7-C8-C9-C10 77°; C9-C10-N11-H23 -31°; hydrogen bond N11-H···N14 2.27 Å | 0.000
- 2: C1-O2-N3-C4 -178°; N3-C4-C5-N6 180°; N6-C7-C8-C9 -78°; C7-C8-C9-C10 81°; C9-C10-N11-H23 -167°; hydrogen bond N11-H···N6 2.22 Å | 0.009
- 3: C1-O2-N3-C4 -180°; N3-C4-C5-N6 -179°; N6-C7-C8-C9 -78°; C7-C8-C9-C10 -73°; C9-C10-N11-H23 -19°; hydrogen bond N11-H···O12 2.25 Å | 0.015
- 4: C1-O2-N3-C4 179°; N3-C4-C5-N6 180°; N6-C7-C8-C9 80°; C7-C8-C9-C10 -82°; C9-C10-N11-H23 -152°; hydrogen bond N11-H···O12 2.21 Å | 0.021
- 5: C1-O2-N3-C4 -180°; N3-C4-C5-N6 -180°; N6-C7-C8-C9 70°; C7-C8-C9-C10 -142°; C9-C10-N11-H23 20°; hydrogen bond N11-H···O12 2.05 Å | 0.062